Bond dissociation enthalpy by substituent (calculated, gas phase, 298.15 K, ±0.02 eV):

| substituent | molecule | product | bond dissociation enthalpy (eV) |
| --- | --- | --- | --- |
| vinyl | C=CCC(C)(O)OC | C=CCC(C)([O])OC + [H] | 4.659 |
| fluoro | COC(C)(O)CF | COC(C)([O])CF + [H] | 4.676 |
| hydroxy | COC(C)(O)CO | COC(C)([O])CO + [H] | 4.688 |
| chloro | COC(C)(O)CCl | COC(C)([O])CCl + [H] | 4.703 |
| cyano | COC(C)(O)CC#N | COC(C)([O])CC#N + [H] | 4.705 |

| substituent | molecule | product | bond dissociation enthalpy (eV) |
| --- | --- | --- | --- |
| mercapto | O=C(CB(O)O)NCS | O=[C]CB(O)O + [NH]CS | 4.313 |
| 4-nitrophenyl | O=C(CB(O)O)NCc1ccc([N+](=O)[O-])cc1 | O=[C]CB(O)O + [NH]Cc1ccc([N+](=O)[O-])cc1 | 4.315 |
| H | CNC(=O)CB(O)O | C[NH] + O=[C]CB(O)O | 4.322 |
| fluoromethyl | O=C(CB(O)O)NCCF | O=[C]CB(O)O + [NH]CCF | 4.373 |
| methoxymethyl | COCCNC(=O)CB(O)O | COCC[NH] + O=[C]CB(O)O | 4.388 |

| substituent | molecule | product | bond dissociation enthalpy (eV) |
| --- | --- | --- | --- |
| dimethylphosphino | CP(C)C[SiH2]CF | CP(C)C[SiH]CF + [H] | 4.026 |
| 4-pyridyl | FC[SiH2]Cc1ccncc1 | FC[SiH]Cc1ccncc1 + [H] | 4.035 |
| methoxymethyl | COCC[SiH2]CF | COCC[SiH]CF + [H] | 4.040 |
| H | C[SiH2]CF | C[SiH]CF + [H] | 4.043 |
| cyano | N#CC[SiH2]CF | N#CC[SiH]CF + [H] | 4.062 |